**Conformers, calculated (gas phase, atoms numbered as in the SMILES, hydrogens last, from a machine-learned potential, ±0.4 kJ/mol)**

**CN(C)[C@H](Br)CCc1ccncc1**

| conformer | shape | relative energy (kJ/mol) |
| --- | --- | --- |
| 1 | C1-N2-C4-Br5 68°; N2-C4-C6-C7 -170°; C4-C6-C7-C8 56°; C6-C7-C8-C9 -104° | 0.0 |
| 2 | C1-N2-C4-Br5 66°; N2-C4-C6-C7 -57°; C4-C6-C7-C8 -59°; C6-C7-C8-C9 -77° | 0.2 |
| 3 | C1-N2-C4-Br5 69°; N2-C4-C6-C7 -163°; C4-C6-C7-C8 -177°; C6-C7-C8-C9 -94° | 3.9 |
| 4 | C1-N2-C4-Br5 69°; N2-C4-C6-C7 -165°; C4-C6-C7-C8 178°; C6-C7-C8-C9 -89° | 4.0 |
| 5 | C1-N2-C4-Br5 65°; N2-C4-C6-C7 -61°; C4-C6-C7-C8 82°; C6-C7-C8-C9 -107° | 4.6 |

**CN(C)CC[C@H](Br)C#N**

| conformer | shape | relative energy (kJ/mol) |
| --- | --- | --- |
| 1 | C1-N2-C4-C5 -74°; N2-C4-C5-C6 -54°; C4-C5-C6-Br7 -66° | 0.0 |
| 2 | C1-N2-C4-C5 -166°; N2-C4-C5-C6 53°; C4-C5-C6-Br7 -178° | 0.0 |
| 3 | C1-N2-C4-C5 -72°; N2-C4-C5-C6 -52°; C4-C5-C6-Br7 -158° | 7.8 |
| 4 | C1-N2-C4-C5 -163°; N2-C4-C5-C6 52°; C4-C5-C6-Br7 52° | 8.0 |
| 5 | C1-N2-C4-C5 -168°; N2-C4-C5-C6 171°; C4-C5-C6-Br7 -176° | 9.7 |

**CN(C)CC[C@H](Br)C(F)F**

| conformer | shape | relative energy (kJ/mol) |
| --- | --- | --- |
| 1 | C1-N2-C4-C5 168°; N2-C4-C5-C6 -54°; C4-C5-C6-Br7 -70°; C5-C6-C8-F9 50° | 0.0 |
| 2 | C1-N2-C4-C5 -165°; N2-C4-C5-C6 63°; C4-C5-C6-Br7 57°; C5-C6-C8-F9 -169° | 2.2 |
| 3 | C1-N2-C4-C5 -76°; N2-C4-C5-C6 -57°; C4-C5-C6-Br7 -68°; C5-C6-C8-F9 -179° | 6.3 |
| 4 | C1-N2-C4-C5 -171°; N2-C4-C5-C6 47°; C4-C5-C6-Br7 176°; C5-C6-C8-F9 176° | 6.6 |
| 5 | C1-N2-C4-C5 -72°; N2-C4-C5-C6 -173°; C4-C5-C6-Br7 -68°; C5-C6-C8-F9 -58° | 10.4 |

**CN(C)CC[C@H](Br)C(N)=O**

| conformer | shape | relative energy (kJ/mol) |
| --- | --- | --- |
| 1 | C1-N2-C4-C5 -67°; N2-C4-C5-C6 -52°; C4-C5-C6-Br7 -68°; C5-C6-C8-N9 118°; C6-C8-N9-H22 178° | 0.0 |
| 2 | C1-N2-C4-C5 70°; N2-C4-C5-C6 53°; C4-C5-C6-Br7 -171°; C5-C6-C8-N9 -167°; C6-C8-N9-H22 -20° | 4.2 |
| 3 | C1-N2-C4-C5 75°; N2-C4-C5-C6 66°; C4-C5-C6-Br7 39°; C5-C6-C8-N9 57°; C6-C8-N9-H22 -179°; hydrogen bond N9-H···N2 1.93 Å | 5.1 |
| 4 | C1-N2-C4-C5 -155°; N2-C4-C5-C6 64°; C4-C5-C6-Br7 -169°; C5-C6-C8-N9 88°; C6-C8-N9-H22 177° | 5.9 |
| 5 | C1-N2-C4-C5 162°; N2-C4-C5-C6 -54°; C4-C5-C6-Br7 -155°; C5-C6-C8-N9 -153°; C6-C8-N9-H22 -169° | 8.0 |

**CN(C)CC[C@H](Br)CO**

| conformer | shape | relative energy (kJ/mol) |
| --- | --- | --- |
| 1 | C1-N2-C4-C5 170°; N2-C4-C5-C6 -75°; C4-C5-C6-Br7 -171°; C5-C6-C8-O9 -74°; C6-C8-O9-H23 65°; hydrogen bond O9-H···N2 1.81 Å | 0.0 |
| 2 | C1-N2-C4-C5 -175°; N2-C4-C5-C6 49°; C4-C5-C6-Br7 170°; C5-C6-C8-O9 -82°; C6-C8-O9-H23 24°; hydrogen bond O9-H···N2 1.87 Å | 7.5 |
| 3 | C1-N2-C4-C5 -171°; N2-C4-C5-C6 49°; C4-C5-C6-Br7 -178°; C5-C6-C8-O9 -180°; C6-C8-O9-H23 -57° | 11.1 |
| 4 | C1-N2-C4-C5 -72°; N2-C4-C5-C6 -171°; C4-C5-C6-Br7 -68°; C5-C6-C8-O9 -177°; C6-C8-O9-H23 -60° | 14.2 |
| 5 | C1-N2-C4-C5 -70°; N2-C4-C5-C6 -171°; C4-C5-C6-Br7 -66°; C5-C6-C8-O9 58°; C6-C8-O9-H23 63° | 15.5 |

**CN(C)CC[C@H](S)Br**

| conformer | shape | relative energy (kJ/mol) |
| --- | --- | --- |
| 1 | C1-N2-C4-C5 -167°; N2-C4-C5-C6 53°; C4-C5-C6-S7 -169°; C5-C6-S7-H20 -53° | 0.0 |
| 2 | C1-N2-C4-C5 -70°; N2-C4-C5-C6 -66°; C4-C5-C6-S7 70°; C5-C6-S7-H20 -44° | 0.2 |
| 3 | C1-N2-C4-C5 -70°; N2-C4-C5-C6 -55°; C4-C5-C6-S7 -63°; C5-C6-S7-H20 -58° | 0.9 |
| 4 | C1-N2-C4-C5 73°; N2-C4-C5-C6 56°; C4-C5-C6-S7 -176°; C5-C6-S7-H20 59° | 6.2 |
| 5 | C1-N2-C4-C5 -169°; N2-C4-C5-C6 68°; C4-C5-C6-S7 -75°; C5-C6-S7-H20 49° | 6.3 |